Geometry (calculated, gas phase, Å, at the energy minimum)

O=C(O)c1csnc1C#Cc1nncc2ccccc12, C14H7N3O2S

27
O=C(O)c1csnc1C#Cc1nncc2ccccc12 C14H7N3O2S
C -0.0064 -0.9597 3.1446
C 0.2437 1.6778 -3.3242
S 0.9885 3.9973 -3.8782
O -0.4099 -0.4524 -2.4759
C 0.0193 -0.4961 1.8205
C -0.2420 0.2917 -3.4078
C 0.5648 1.8214 -0.8072
N 0.8608 1.1635 3.9038
C -0.8397 -2.6032 1.0603
N 0.8859 1.6269 2.6255
C 0.4144 2.5027 -4.4093
H -0.3776 -0.9707 -0.2518
C -0.4024 -1.3333 0.7667
C 0.4386 -0.0533 4.1401
H -1.1661 -3.2538 0.2615
C 0.4893 0.8424 1.6415
H -1.2193 -4.0746 2.5944
H -0.7967 -0.9889 -4.6416
C -0.4585 -2.2662 3.4245
H 0.4462 -0.3531 5.1814
C -0.8694 -3.0724 2.3913
H -0.4758 -2.6165 4.4476
C 0.5433 1.4015 0.3260
N 1.0241 3.6123 -2.2868
H 0.2237 2.2684 -5.4430
O -0.4881 -0.0750 -4.6825
C 0.6092 2.3632 -2.1215

Rotational constants (GHz): 0.635, 0.165, 0.131

O=C(O)c1n[nH]c(CO)n1, C4H5N3O3

15
O=C(O)c1n[nH]c(CO)n1 C4H5N3O3
H -1.1045 -1.7296 -1.0403
H -3.4992 -0.9646 1.1078
C 1.3033 0.0776 -0.6879
H 2.2273 1.7962 0.4429
H -2.2295 0.9898 0.9180
N 0.5176 0.6100 0.2929
H -1.5345 -0.1320 2.1001
O -2.6857 -1.0204 0.6058
C -1.8024 -0.0061 1.0496
O 2.9806 1.6425 -0.1460
C -0.5743 -0.1223 0.2173
C 2.6648 0.6187 -0.9566
O 3.4074 0.2016 -1.7948
N -0.4360 -1.0349 -0.7555
N 0.7652 -0.9264 -1.3532

Rotational constants (GHz): 4.305, 0.735, 0.630

O=C(O)c1n[nH]cc1/C=C(\C=N/O)Sc1cccc(S)c1, C13H11N3O3S2

32
O=C(O)c1n[nH]cc1/C=C(\C=N/O)Sc1cccc(S)c1 C13H11N3O3S2
H 2.3489 -4.5607 2.6437
N 0.1745 4.1034 -2.0050
S -1.4593 -1.5313 -0.1874
C 0.6332 -4.5957 1.3485
C -0.2142 -2.4379 0.6833
C 1.6910 -2.5807 2.1333
C -2.5370 3.9274 0.2235
C -0.7560 2.4077 -0.9646
O -3.1343 3.0817 0.8319
H -2.0511 1.1239 0.1558
S 0.6000 -6.3585 1.3440
C -0.2819 -3.8291 0.6317
H -1.0444 -4.3039 0.0285
H 2.4615 -2.0981 2.7181
C -1.3840 3.6451 -0.6653
C 0.6447 -0.3605 -1.4537
O -2.8708 5.2242 0.3008
C -0.5766 -0.0848 -0.6812
O 1.8992 0.9721 -0.1870
N 1.8335 0.0748 -1.2575
H -2.2670 5.7226 -0.2680
C 0.7699 -1.8050 1.4398
C -1.1543 1.1111 -0.4495
H -0.4076 -6.4889 0.4762
N -0.8097 4.6645 -1.2988
H 0.5813 -1.0918 -2.2509
C 1.6286 -3.9676 2.0974
H 0.8156 -0.7257 1.4816
H 0.7643 4.6852 -2.5713
C 0.2547 2.7672 -1.8413
H 1.0033 2.1846 -2.3456
H 2.8445 1.1249 -0.1111

Rotational constants (GHz): 0.658, 0.110, 0.102